Relaxed molecules, calculated positions (pm). Atoms in no particular order

H1: at (-40.5, 260.0, 3.4)
C2: at (-345.4, 354.6, -21.8)
H3: at (308.7, -555.1, 3.9)
C4: at (71.0, -134.6, -29.9)
H5: at (-168.9, -48.1, -130.7)
C6: at (-119.6, 19.6, -62.4)
C7: at (215.9, -375.1, -68.1)
C8: at (123.7, -330.4, -162.7)
H9: at (-4.3, 382.3, 204.6)
C10: at (234.9, -297.0, 45.9)
C11: at (-2.3, -10.0, -4.8)
H12: at (42.0, 57.7, 66.8)
H13: at (-51.7, 550.2, 264.0)
H14: at (180.1, -120.8, 154.3)
H15: at (-125.9, 187.7, 140.2)
H16: at (394.1, -478.3, -129.4)
H17: at (-377.7, 273.3, -84.8)
C18: at (164.0, -179.1, 64.5)
H19: at (245.1, -567.0, -160.3)
C20: at (-75.4, 463.9, 203.6)
H21: at (-408.3, 442.1, -14.3)
H22: at (-255.6, 544.4, 134.3)
O23: at (-193.6, 131.7, -46.0)
H24: at (-14.8, -179.2, -222.1)
C25: at (-139.3, 229.7, 39.9)
C26: at (295.0, -500.9, -89.6)
H27: at (305.9, -329.0, 121.1)
C28: at (-187.9, 459.7, 131.4)
H29: at (107.7, -388.5, -252.7)
C30: at (53.2, -212.2, -144.8)
C31: at (-230.3, 348.6, 46.4)

Bonds of each atom but hydrogen, with their lengths:
C2: H17 107.8, H21 108.0, C31 133.9
C4: C11 146.7, C18 139.8, C30 139.8
C6: H5 108.1, C11 134.0, O23 135.3
C7: C8 139.5, C10 139.5, C26 150.1
C8: C7 139.5, H29 108.3, C30 138.8
C10: C7 139.5, C18 138.8, H27 108.3
C11: C4 146.7, C6 134.0, H12 108.0
C18: C4 139.8, C10 138.8, H14 108.3
C20: H9 108.2, H13 108.0, C28 133.7
O23: C6 135.3, C25 141.2
C25: H1 109.6, H15 109.6, O23 141.2, C31 149.9
C26: H3 108.9, C7 150.1, H16 109.2, H19 108.9
C28: C20 133.7, H22 108.5, C31 146.2
C30: C4 139.8, C8 138.8, H24 108.1
C31: C2 133.9, C25 149.9, C28 146.2

Double bonds: C2=C31, C6=C11, C20=C28
Aromatic bonds: C4:C18, C4:C30, C7:C8, C7:C10, C8:C30, C10:C18

SMILES: C=CC(=C)CO/C=C/c1ccc(C)cc1

Atoms in the order of the SMILES: C20, C28, C31, C2, C25, O23, C6, C11, C4, C30, C8, C7, C26, C10, C18


O1: at (93.3, 17.2, -85.3)
H2: at (-327.0, -86.5, -390.8)
H3: at (120.7, 242.0, 18.6)
H4: at (2.9, 20.8, -118.4)
O5: at (257.5, 62.6, 227.2)
C6: at (446.5, -11.9, 134.6)
C7: at (231.1, 31.6, 97.4)
H8: at (15.6, -10.2, 238.3)
C9: at (-293.4, -66.9, -290.0)
C10: at (-8.8, -26.3, 133.3)
C11: at (-155.9, 10.1, 111.2)
C12: at (-271.2, 63.6, -247.8)
C13: at (342.7, -14.5, 35.8)
C14: at (-229.1, -146.9, -72.0)
H15: at (-170.5, 115.1, 136.0)
H16: at (549.3, -41.1, 122.8)
H17: at (425.9, 54.7, 346.8)
H18: at (-287.4, 146.0, -315.8)
H19: at (8.8, -131.6, 111.0)
C20: at (-228.0, 88.6, -117.8)
C21: at (-206.2, -16.2, -28.4)
H22: at (348.9, -46.3, -66.6)
H23: at (-289.6, -274.1, -233.4)
C24: at (90.7, 54.4, 50.0)
O25: at (54.0, 190.1, 64.5)
H26: at (-209.8, 190.2, -85.2)
H27: at (-212.7, -229.3, -3.7)
C28: at (389.1, 35.3, 247.8)
H29: at (-215.2, -48.5, 181.8)
C30: at (-272.3, -172.3, -201.5)

Bonds of each atom but hydrogen, with their lengths:
O1: H4 96.3, C24 140.3
O5: C7 136.0, C28 136.0
C6: C13 143.3, H16 107.5, C28 135.4
C7: O5 136.0, C13 135.6, C24 149.9
C9: H2 108.0, C12 138.9, C30 139.2
C10: H8 109.0, C11 153.1, H19 109.1, C24 152.8
C11: C10 153.1, H15 108.9, C21 150.7, H29 109.2
C12: C9 138.9, H18 108.1, C20 139.3
C13: C6 143.3, C7 135.6, H22 107.4
C14: C21 139.7, H27 108.3, C30 138.9
C20: C12 139.3, C21 139.5, H26 108.2
C21: C11 150.7, C14 139.7, C20 139.5
C24: O1 140.3, C7 149.9, C10 152.8, O25 141.3
O25: H3 96.2, C24 141.3
C28: O5 136.0, C6 135.4, H17 107.4
C30: C9 139.2, C14 138.9, H23 108.1

Aromatic bonds: O5:C7, O5:C28, C6:C13, C6:C28, C7:C13, C9:C12, C9:C30, C12:C20, C14:C21, C14:C30, C20:C21

SMILES: OC(O)(CCc1ccccc1)c1ccco1

Atoms in the order of the SMILES: O25, C24, O1, C10, C11, C21, C14, C30, C9, C12, C20, C7, C13, C6, C28, O5